Tautomeric equilibria, calculated (isolated molecules, 298.15 K, ±0.02 eV)

tautomer A: tautomer B, ΔH (A to B) (eV), ΔG (A to B) (eV)
OC=C1CCCC(C(F)(F)F)O1: O=CC1CCCC(C(F)(F)F)O1, -0.205, -0.228
OC=C1CCCC(C2CC2)O1: O=CC1CCCC(C2CC2)O1, -0.198, -0.219
OC=C1CCCC(=CO)O1: O=CC1CCCC(C=O)O1, -0.533, -0.572
O=CC1CCCC(=CO)O1: O=CC1CCCC(C=O)O1, -0.216, -0.237